## Calculated enthalpies of isomers (isolated molecules, 298.15 K)

### C3H7NO (±0.007 eV)

| isomer | enthalpy above the lowest of these (eV) |
| --- | --- |
| C/C=N\CO | 0.114 |
| C/C=N/CO | 0.000 |

### C16H22N4O4 (±0.015 eV)

| isomer | enthalpy above the lowest of these (eV) |
| --- | --- |
| C#C[C@@H](OCC)[C@@H](O)N(C(C)=O)c1c(C(C)C)n[nH]c1C#CNO | 0.143 |
| C#C[C@@H](OCC)[C@H](O)N(C(C)=O)c1c(C(C)C)n[nH]c1C#CNO | 0.000 |

### C18H25NO4 (±0.014 eV)

| isomer | enthalpy above the lowest of these (eV) |
| --- | --- |
| O=C(Oc1ccc(OC2CCCC2)cc1)[C@@H]1CCC[C@H]1NCO | 0.064 |
| O=C(Oc1ccc(OC2CCCC2)cc1)[C@@H]1CCC[C@@H]1NCO | 0.000 |

### C7H15NO (±0.018 eV)

| isomer | enthalpy above the lowest of these (eV) |
| --- | --- |
| C[C@@H]1C[C@@H](N(C)C)CO1 | 0.777 |
| C[C@@H]1CO[C@@H](N(C)C)C1 | 0.624 |
| CN(C)[C@@H]1CCCCO1 | 0.567 |
| CC[C@@H]1CO[C@@H](CN)C1 | 0.306 |
| C[C@@H]1CCC[C@H](CN)O1 | 0.000 |

### C9H14O3 (±0.01 eV)

| isomer | enthalpy above the lowest of these (eV) |
| --- | --- |
| CC(=O)O[C@@H]1C[C@@H](C)CCC1=O | 0.070 |
| CC(=O)O[C@@H]1C[C@H](C)CCC1=O | 0.000 |

### C8H6N4S (±0.01 eV)

| isomer | enthalpy above the lowest of these (eV) |
| --- | --- |
| C(=C/c1cnsn1)/c1cnccn1 | 0.217 |
| C(=C\c1cnsn1)/c1cnccn1 | 0.000 |

### C9H14O4 (±0.01 eV)

| isomer | enthalpy above the lowest of these (eV) |
| --- | --- |
| CC(=O)O[C@@H]1CCC[C@@H](C(C)=O)O1 | 0.018 |
| CC(=O)O[C@@H]1CCC[C@H](C(C)=O)O1 | 0.000 |

### C4H6O2S (±0.014 eV)

| isomer | enthalpy above the lowest of these (eV) |
| --- | --- |
| CC(=S)OCC=O | 0.643 |
| C=COC(=O)CS | 0.380 |
| O=CCC(=O)CS | 0.366 |
| CC(=O)SCC=O | 0.000 |